Computed electron affinities of radicals (gas phase, 298.15 K, ±0.02 eV)

radical,anion,electron affinity (eV)
[O]Cn1cccn1,[O-]Cn1cccn1,2.760
O=Cn1cnnc1[N]O,O=Cn1cnnc1[N-]O,2.500
[O]Nc1nncn1C=O,O=Cn1cnnc1N[O-],2.137
[CH2]S(=O)C(C)=NC,[CH2-]S(=O)C(C)=NC,2.026